# Enthalpies of isomers, computed (isolated molecules, 298.15 K)

## C15H26Br2N2S (±0.3 kcal/mol)

{"isomer": "CN1C[C@@H]2CC[C@@H](S[C@H]3C[C@H](Br)CN3)CC[C@@H]2[C@H](Br)C1", "relative_enthalpy_kcal_per_mol": 6.7}
{"isomer": "CN1C[C@@H]2CC[C@@H](S[C@@H]3C[C@@H](Br)CN3)CC[C@@H]2[C@H](Br)C1", "relative_enthalpy_kcal_per_mol": 5.1}
{"isomer": "CN1C[C@@H]2CC[C@@H](S[C@@H]3C[C@@H](Br)CN3)CC[C@H]2[C@@H](Br)C1", "relative_enthalpy_kcal_per_mol": 0.1}
{"isomer": "CN1C[C@@H]2CC[C@H](S[C@@H]3C[C@H](Br)CN3)CC[C@H]2[C@H](Br)C1", "relative_enthalpy_kcal_per_mol": 0.0}

## C9H14N4O2S (±0.7 kcal/mol)

{"isomer": "O=C(NC1CCCSCCC1)c1nnon1", "relative_enthalpy_kcal_per_mol": 25.1}
{"isomer": "CN(C)c1nnnc2c1S[C@@H](OCO)CC2", "relative_enthalpy_kcal_per_mol": 20.8}
{"isomer": "O=S(=O)(NC1CC1)[C@@H]1CCCc2n[nH]nc21", "relative_enthalpy_kcal_per_mol": 5.0}
{"isomer": "O=C(OCCSC1CCCC1)n1cnnn1", "relative_enthalpy_kcal_per_mol": 0.0}

## C12H22N4O4S2 (±0.3 kcal/mol)

{"isomer": "CC(=O)N[C@@H]1CCC[C@H]1N(C)C(=O)[C@@H]1C[C@@H](S(N)(=O)=O)NS1", "relative_enthalpy_kcal_per_mol": 5.3}
{"isomer": "CC(=O)N[C@@H]1CCC[C@@H]1N(C)C(=O)[C@@H]1C[C@@H](S(N)(=O)=O)NS1", "relative_enthalpy_kcal_per_mol": 2.3}
{"isomer": "CC(=O)N[C@@H]1CCC[C@@H]1N(C)C(=O)[C@H]1C[C@H](S(N)(=O)=O)NS1", "relative_enthalpy_kcal_per_mol": 1.6}
{"isomer": "CC(=O)N[C@@H]1CCC[C@@H]1N(C)C(=O)[C@@H]1C[C@H](S(N)(=O)=O)NS1", "relative_enthalpy_kcal_per_mol": 0.0}

## C16H23NO (±0.8 kcal/mol)

{"isomer": "C#CC[C@@](C)(CC)c1c(CN)cccc1CCO", "relative_enthalpy_kcal_per_mol": 78.9}
{"isomer": "C=C[C@@H](OC/C=C/C(C)(C)C)c1ccc(N)cc1", "relative_enthalpy_kcal_per_mol": 50.1}
{"isomer": "c1ccc(O[C@@H]2CC[C@@H]3CCCCC[C@H]3N2)cc1", "relative_enthalpy_kcal_per_mol": 21.6}
{"isomer": "c1cc2c(cc1NCC1CCOCC1)CCCC2", "relative_enthalpy_kcal_per_mol": 21.3}
{"isomer": "CC(=O)Nc1ccccc1CCC1CCCCC1", "relative_enthalpy_kcal_per_mol": 0.0}

## C11H20O (±0.2 kcal/mol)

{"isomer": "CC(C)(C)/C=C(/CCO)C1CC1", "relative_enthalpy_kcal_per_mol": 0.4}
{"isomer": "CC(C)(C)/C=C(\\CCO)C1CC1", "relative_enthalpy_kcal_per_mol": 0.0}

## C8H14O (±0.19 kcal/mol)

{"isomer": "CC(C)(C)C/C=C\\C=O", "relative_enthalpy_kcal_per_mol": 2.5}
{"isomer": "CC(C)(C)C/C=C/C=O", "relative_enthalpy_kcal_per_mol": 0.0}

## C14H20N2O3S3 (±0.3 kcal/mol)

{"isomer": "C[C@@H]1C[C@H](CC(=O)C2CCSCC2)c2snc(S(N)(=O)=O)c21", "relative_enthalpy_kcal_per_mol": 4.0}
{"isomer": "C[C@@H]1C[C@@H](CC(=O)C2CCSCC2)c2snc(S(N)(=O)=O)c21", "relative_enthalpy_kcal_per_mol": 0.0}

## C8H15NO (±0.5 kcal/mol)

{"isomer": "CN(C)[C@@H]1O[C@H]1C1CCC1", "relative_enthalpy_kcal_per_mol": 72.2}
{"isomer": "CN(/C=C\\O)CC1CCC1", "relative_enthalpy_kcal_per_mol": 61.1}
{"isomer": "C=C(C)/C=C/OCN(C)C", "relative_enthalpy_kcal_per_mol": 58.9}
{"isomer": "C1COCN[C@@H]2CC[C@H]2C1", "relative_enthalpy_kcal_per_mol": 47.5}
{"isomer": "C=CN1CCC(OC)CC1", "relative_enthalpy_kcal_per_mol": 46.7}
{"isomer": "C=C[C@@H]1CNCC[C@H]1CO", "relative_enthalpy_kcal_per_mol": 39.6}
{"isomer": "C1CO[C@@H]2CNCC[C@H]2C1", "relative_enthalpy_kcal_per_mol": 25.1}
{"isomer": "CC(=O)NC1CCCCC1", "relative_enthalpy_kcal_per_mol": 0.0}